## Calculated conformers (isolated molecules, atoms numbered as in the SMILES, hydrogens last, ±0.4 kJ/mol)

### OCc1cccc(/C=C\C(=N/O)c2nn[nH]n2)c1

{"conformer": "1", "shape": "H19-O1-C2-C3 67°; O1-C2-C3-C4 59°; C6-C7-C8-C9 -140°; C8-C9-C10-N11 -153°; C10-N11-O12-H27 -179°; hydrogen bond O1-H···N15 2.25 Å", "energy_above_the_lowest_kj_per_mol": 0.0}
{"conformer": "2", "shape": "H19-O1-C2-C3 -53°; O1-C2-C3-C4 -74°; C6-C7-C8-C9 64°; C8-C9-C10-N11 -149°; C10-N11-O12-H27 -178°; hydrogen bond O1-H···N15 2.30 Å", "energy_above_the_lowest_kj_per_mol": 7.2}
{"conformer": "3", "shape": "H19-O1-C2-C3 -62°; O1-C2-C3-C4 -32°; C6-C7-C8-C9 -142°; C8-C9-C10-N11 -152°; C10-N11-O12-H27 -178°", "energy_above_the_lowest_kj_per_mol": 8.7}
{"conformer": "4", "shape": "H19-O1-C2-C3 -51°; O1-C2-C3-C4 133°; C6-C7-C8-C9 -42°; C8-C9-C10-N11 150°; C10-N11-O12-H27 177°", "energy_above_the_lowest_kj_per_mol": 10.7}
{"conformer": "5", "shape": "H19-O1-C2-C3 -56°; O1-C2-C3-C4 -49°; C6-C7-C8-C9 -142°; C8-C9-C10-N11 -148°; C10-N11-O12-H27 -177°", "energy_above_the_lowest_kj_per_mol": 10.8}

### OCc1cccc(/C=C\C(=N\O)c2nn[nH]n2)c1

{"conformer": "1", "shape": "H19-O1-C2-C3 -67°; O1-C2-C3-C4 -61°; C6-C7-C8-C9 132°; C8-C9-C10-N11 169°; C10-N11-O12-H27 180°; hydrogen bond O1-H···N15 2.16 Å", "energy_above_the_lowest_kj_per_mol": 0.0}
{"conformer": "2", "shape": "H19-O1-C2-C3 -60°; O1-C2-C3-C4 73°; C6-C7-C8-C9 -130°; C8-C9-C10-N11 -173°; C10-N11-O12-H27 179°; hydrogen bond N16-H···O1 2.12 Å", "energy_above_the_lowest_kj_per_mol": 1.6}
{"conformer": "3", "shape": "H19-O1-C2-C3 173°; O1-C2-C3-C4 -3°; C6-C7-C8-C9 -133°; C8-C9-C10-N11 -169°; C10-N11-O12-H27 180°", "energy_above_the_lowest_kj_per_mol": 10.8}

### CC(=O)CNC(N)=O

{"conformer": "1", "shape": "C1-C2-C4-N5 -174°; C2-C4-N5-C6 -156°; C4-N5-C6-N7 169°; N5-C6-N7-H15 166°", "energy_above_the_lowest_kj_per_mol": 0.0}
{"conformer": "2", "shape": "C1-C2-C4-N5 180°; C2-C4-N5-C6 154°; C4-N5-C6-N7 -169°; N5-C6-N7-H15 -28°", "energy_above_the_lowest_kj_per_mol": 0.2}
{"conformer": "3", "shape": "C1-C2-C4-N5 32°; C2-C4-N5-C6 -88°; C4-N5-C6-N7 175°; N5-C6-N7-H15 32°", "energy_above_the_lowest_kj_per_mol": 9.6}
{"conformer": "4", "shape": "C1-C2-C4-N5 178°; C2-C4-N5-C6 160°; C4-N5-C6-N7 15°; N5-C6-N7-H15 166°", "energy_above_the_lowest_kj_per_mol": 13.0}

16
CC(=O)CNC(N)=O conformer 1, 0.0 kJ/mol
C -0.3458 0.6096 2.7664
C -0.7176 0.4121 1.3248
O -1.8587 0.4979 0.9256
C 0.4200 0.1033 0.3794
N -0.0599 0.0734 -0.9735
C 0.6408 -0.6501 -1.9013
N -0.0155 -0.8166 -3.1041
O 1.7402 -1.1208 -1.6787
H -1.2413 0.6363 3.3784
H 0.3206 -0.1837 3.1024
H 0.1923 1.5523 2.8707
H 1.2045 0.8519 0.5158
H 0.8640 -0.8554 0.6638
H -1.0637 0.1335 -1.0535
H 0.5889 -1.1393 -3.8387
H -0.6689 -0.1042 -3.3774

16
CC(=O)CNC(N)=O conformer 2, 0.2 kJ/mol
C -1.6713 2.3071 0.0096
C -0.4945 1.4375 0.3480
O 0.2995 1.7227 1.2182
C -0.3522 0.1615 -0.4502
N 0.8166 -0.5549 -0.0247
C 0.8548 -1.9135 -0.1879
N 1.9038 -2.5322 0.4624
O 0.0255 -2.5256 -0.8343
H -2.5899 1.7996 0.3053
H -1.7260 2.4761 -1.0650
H -1.5940 3.2527 0.5360
H -0.3046 0.4221 -1.5108
H -1.2543 -0.4440 -0.3260
H 1.2904 -0.1387 0.7625
H 2.7405 -1.9948 0.6046
H 2.0556 -3.4754 0.1523

16
CC(=O)CNC(N)=O conformer 3, 9.6 kJ/mol
C 1.7262 -0.3043 -0.8741
C 1.1972 -1.4108 -0.0054
O 1.7453 -2.4849 0.0979
C -0.0641 -1.1364 0.8071
N -1.0054 -0.2194 0.2113
C -0.9010 1.1279 0.4310
N -1.7955 1.8917 -0.2950
O -0.0726 1.6163 1.1752
H 1.7885 0.6204 -0.3007
H 1.0394 -0.1217 -1.7015
H 2.6978 -0.5872 -1.2652
H 0.2587 -0.6976 1.7518
H -0.5448 -2.0890 1.0159
H -1.5385 -0.5302 -0.5803
H -2.6913 1.4833 -0.4979
H -1.8398 2.8420 0.0297

16
CC(=O)CNC(N)=O conformer 4, 13.0 kJ/mol
C -1.7936 -0.4166 1.9865
C -0.6259 -0.8724 1.1580
O -0.1396 -1.9745 1.2572
C -0.0801 0.1359 0.1637
N 1.0492 -0.4133 -0.5265
C 1.5265 0.0425 -1.7239
N 1.0555 1.2910 -2.1001
O 2.2837 -0.6026 -2.4204
H -2.0682 -1.1928 2.6927
H -1.5427 0.4998 2.5200
H -2.6404 -0.1945 1.3369
H -0.8915 0.4050 -0.5209
H 0.1740 1.0420 0.7262
H 1.2614 -1.3764 -0.3176
H 1.5886 1.6768 -2.8604
H 0.8432 1.9502 -1.3716

### C[C@]1(C(=O)Oc2cccc([N+](=O)[O-])c2)Sc2ncc(Cl)nc2S1

{"conformer": "1", "shape": "C1-C2-C3-O4 3°; C2-C3-O5-C6 180°; C3-O5-C6-C7 62°; C9-C10-N11-O12 -2°", "energy_above_the_lowest_kj_per_mol": 0.0}
{"conformer": "2", "shape": "C1-C2-C3-O4 7°; C2-C3-O5-C6 -176°; C3-O5-C6-C7 64°; C9-C10-N11-O12 -1°", "energy_above_the_lowest_kj_per_mol": 0.1}
{"conformer": "3", "shape": "C1-C2-C3-O4 0°; C2-C3-O5-C6 180°; C3-O5-C6-C7 -117°; C9-C10-N11-O12 -178°", "energy_above_the_lowest_kj_per_mol": 0.3}
{"conformer": "4", "shape": "C1-C2-C3-O4 -2°; C2-C3-O5-C6 179°; C3-O5-C6-C7 109°; C9-C10-N11-O12 178°", "energy_above_the_lowest_kj_per_mol": 0.4}
{"conformer": "5", "shape": "C1-C2-C3-O4 0°; C2-C3-O5-C6 179°; C3-O5-C6-C7 -102°; C9-C10-N11-O12 3°", "energy_above_the_lowest_kj_per_mol": 0.8}

### c1cc2cnc(Cc3cocn3)nc2cn1

{"conformer": "1", "shape": "N5-C6-C7-C8 56°; C6-C7-C8-C9 -117°", "energy_above_the_lowest_kj_per_mol": 0.0}
{"conformer": "2", "shape": "N5-C6-C7-C8 -97°; C6-C7-C8-C9 -17°", "energy_above_the_lowest_kj_per_mol": 1.4}
{"conformer": "3", "shape": "N5-C6-C7-C8 -62°; C6-C7-C8-C9 58°", "energy_above_the_lowest_kj_per_mol": 1.4}

### O=C(O)[C@H]1C=C(C2CCC2)C1

{"conformer": "1", "shape": "O1-C2-O3-H12 1°; O1-C2-C4-C5 -93°; C5-C6-C7-C8 -130°", "energy_above_the_lowest_kj_per_mol": 0.0}
{"conformer": "2", "shape": "O1-C2-O3-H12 1°; O1-C2-C4-C5 -98°; C5-C6-C7-C8 -109°", "energy_above_the_lowest_kj_per_mol": 0.8}
{"conformer": "3", "shape": "O1-C2-O3-H12 -1°; O1-C2-C4-C5 -6°; C5-C6-C7-C8 -124°", "energy_above_the_lowest_kj_per_mol": 2.1}